# Computed electron affinities of radicals (gas phase, 298.15 K, from a machine-learned potential, ±0.5 kcal/mol)

radical: anion; electron affinity (kcal/mol)
[CH2]S(=O)C(O)(O)CC(F)(F)F: [CH2-]S(=O)C(O)(O)CC(F)(F)F; 57.8
[NH]C(=O)c1cc(C(=O)O)ccn1: [NH-]C(=O)c1cc(C(=O)O)ccn1; 72.8
NC(=O)c1cc(C([O])=O)ccn1: NC(=O)c1cc(C(=O)[O-])ccn1; 93.5